Bracelet cut from magnesium oxide, Mg21O21, computed

Root-mean-square spreads of the atoms along three axes (Å): as cut 5.3 × 4.2 × 0.9, relaxed 4.3 × 3.0 × 1.0

Energy released: 34.6 eV, ±2%

* * *

Dog cut from germanium, Ge35H44, heated, 1.5 ps at each temperature

| temperature (K) | bonds left from before heating | pieces | outcome |
| --- | --- | --- | --- |
| 300 | 100% | 1 | holds its shape |
| 700 | 100% | 1 | holds its shape |
| 1100 | 100% | 1 | holds its shape |
| 1600 | 100% | 1 | holds its shape |
| 2200 | 96% | 2 | loses a piece |

Pieces at the end of 2200 K: Ge35H43 and H

* * *

Rocket cut from potassium bromide, K21Br21, heated, 1.5 ps at each temperature

| temperature (K) | bonds left from before heating | pieces | outcome |
| --- | --- | --- | --- |
| 300 | 99% | 1 | bends but holds |
| 700 | 95% | 1 | bends but holds |
| 1100 | 84% | 1 | rearranges |
| 1600 | 76% | 1 | rearranges |
| 2200 | 49% | 2 | loses its order and sheds a piece |

Pieces at the end of 2200 K: K20Br20 and KBr

* * *

Snake cut from diamond, C10H16, heated, 1.5 ps at each temperature

temperature (K): 300, 700, 1100, 1600, 2200
bonds left from before heating: 100%, 100%, 100%, 100%, 100%
pieces: 1, 1, 1, 1, 1
outcome: holds its shape, holds its shape, holds its shape, holds its shape, holds its shape

Relaxed (Å):
C (11.61, -2.66, 0.89); C (12.49, -3.55, 1.77); C (12.49, -1.78, 0.00); C (13.37, -4.43, 0.89); C (13.37, -2.67, -0.88); C (13.37, -2.66, 2.65); C (13.38, -0.90, 0.89); C (14.26, -3.55, 0.00); C (14.26, -1.78, 1.77); C (15.14, -2.67, 0.89); H (10.96, -3.29, 0.26); H (10.96, -2.04, 1.51); H (11.86, -4.18, 2.40); H (11.86, -1.15, -0.63); H (12.75, -5.08, 0.27); H (13.99, -5.08, 1.51); H (12.75, -3.29, -1.53); H (14.00, -2.04, -1.53); H (12.75, -2.04, 3.30); H (13.99, -3.29, 3.30); H (12.76, -0.25, 1.51); H (14.00, -0.25, 0.26); H (14.89, -4.18, -0.63); H (14.89, -1.15, 2.40); H (15.79, -3.29, 1.51); H (15.79, -2.05, 0.26)